## Computed bond lengths and angles (gas phase, atoms numbered as in the SMILES, hydrogens last)

### COC(=O)[C@@]1([N+](=O)[O-])C[C@@]1(OC)[Si](C)(C)C

| bond | length (Å) |
| --- | --- |
| C1-O2 | 1.435 |
| O2-C3 | 1.329 |
| C3=O4 | 1.206 |
| C3-C5 | 1.487 |
| C5-N6 | 1.484 |
| N6=O7 | 1.223 |
| N6-O8 | 1.217 |
| C5-C9 | 1.497 |
| C9-C10 | 1.499 |
| C10-O11 | 1.403 |
| O11-C12 | 1.424 |
| C10-Si13 | 1.915 |
| Si13-C14 | 1.870 |
| Si13-C15 | 1.863 |
| Si13-C16 | 1.865 |
| C10-C5 | 1.540 |

| angle | value (degrees) |
| --- | --- |
| C1-O2-C3 | 114.7 |
| O2-C3-O4 | 124.6 |
| O2-C3-C5 | 112.3 |
| O4-C3-C5 | 123.0 |
| C3-C5-N6 | 113.6 |
| C3-C5-C9 | 120.5 |
| C3-C5-C10 | 122.5 |
| N6-C5-C9 | 116.0 |
| N6-C5-C10 | 114.6 |
| C9-C5-C10 | 59.1 |
| C5-N6-O7 | 115.4 |
| C5-N6-O8 | 119.3 |
| O7-N6-O8 | 125.3 |
| C5-C9-C10 | 61.9 |

### COC(=O)[C@@]1([N+](=O)[O-])CN[C@H]2NCC[C@H]21

| bond | length (Å) |
| --- | --- |
| C1-O2 | 1.435 |
| O2-C3 | 1.335 |
| C3=O4 | 1.201 |
| C3-C5 | 1.517 |
| C5-N6 | 1.525 |
| N6=O7 | 1.221 |
| N6-O8 | 1.215 |
| C5-C9 | 1.520 |
| C9-N10 | 1.458 |
| N10-C11 | 1.457 |
| C11-N12 | 1.467 |
| N12-C13 | 1.462 |
| C13-C14 | 1.520 |
| C14-C15 | 1.538 |
| C15-C5 | 1.529 |
| C15-C11 | 1.552 |

| angle | value (degrees) |
| --- | --- |
| C1-O2-C3 | 114.5 |
| O2-C3-O4 | 124.9 |
| O2-C3-C5 | 110.5 |
| O4-C3-C5 | 124.6 |
| C3-C5-N6 | 106.3 |
| C3-C5-C9 | 114.2 |
| C3-C5-C15 | 114.4 |
| N6-C5-C9 | 107.7 |
| N6-C5-C15 | 111.0 |
| C9-C5-C15 | 103.1 |
| C5-N6-O7 | 115.0 |
| C5-N6-O8 | 119.6 |
| O7-N6-O8 | 125.5 |
| C5-C9-N10 | 100.4 |

### COC(=O)[C@@]12[C@@H]([C@@H](Br)[C@]1(C)C(C)=O)[C@@H]2C(=O)O

| bond | length (Å) |
| --- | --- |
| C1-O2 | 1.434 |
| O2-C3 | 1.332 |
| C3=O4 | 1.207 |
| C3-C5 | 1.491 |
| C5-C6 | 1.499 |
| C6-C7 | 1.520 |
| C7-Br8 | 1.932 |
| C7-C9 | 1.561 |
| C9-C10 | 1.519 |
| C9-C11 | 1.524 |
| C11-C12 | 1.505 |
| C11=O13 | 1.212 |
| C6-C14 | 1.519 |
| C14-C15 | 1.481 |
| C15=O16 | 1.205 |
| C15-O17 | 1.343 |
| C9-C5 | 1.553 |
| C14-C5 | 1.507 |

| angle | value (degrees) |
| --- | --- |
| C1-O2-C3 | 114.3 |
| O2-C3-O4 | 124.5 |
| O2-C3-C5 | 112.0 |
| O4-C3-C5 | 123.4 |
| C3-C5-C6 | 132.1 |
| C3-C5-C9 | 123.6 |
| C3-C5-C14 | 122.5 |
| C6-C5-C9 | 90.8 |
| C6-C5-C14 | 60.7 |
| C9-C5-C14 | 109.2 |
| C5-C6-C7 | 91.5 |
| C5-C6-C14 | 59.9 |
| C7-C6-C14 | 107.7 |
| C6-C7-Br8 | 113.0 |

### COC(=O)[C@@]12C[C@@H](C#C[C@@H]3CO3)CCCO[C@H]1[C@@H](SC)C2

| bond | length (Å) |
| --- | --- |
| C1-O2 | 1.433 |
| O2-C3 | 1.341 |
| C3=O4 | 1.204 |
| C3-C5 | 1.523 |
| C5-C6 | 1.528 |
| C6-C7 | 1.549 |
| C7-C8 | 1.466 |
| C8#C9 | 1.207 |
| C9-C10 | 1.442 |
| C10-C11 | 1.467 |
| C11-O12 | 1.428 |
| C7-C13 | 1.542 |
| C13-C14 | 1.534 |
| C14-C15 | 1.527 |
| C15-O16 | 1.425 |
| O16-C17 | 1.389 |
| C17-C18 | 1.540 |
| C18-S19 | 1.797 |
| S19-C20 | 1.802 |
| C18-C21 | 1.550 |
| C17-C5 | 1.558 |
| C21-C5 | 1.556 |
| O12-C10 | 1.436 |

| angle | value (degrees) |
| --- | --- |
| C1-O2-C3 | 114.6 |
| O2-C3-O4 | 123.3 |
| O2-C3-C5 | 110.4 |
| O4-C3-C5 | 126.1 |
| C3-C5-C6 | 110.7 |
| C3-C5-C17 | 115.0 |
| C3-C5-C21 | 111.5 |
| C6-C5-C17 | 116.1 |
| C6-C5-C21 | 116.3 |
| C17-C5-C21 | 85.2 |
| C5-C6-C7 | 117.1 |
| C6-C7-C8 | 111.0 |
| C6-C7-C13 | 115.6 |
| C8-C7-C13 | 108.9 |